Reaction enthalpies from bond strengths, computed (isolated molecules, 298.15 K, bond dissociation enthalpies in kcal/mol, ±0.6 kcal/mol):

CCC1CN(C(F)(F)F)CCO1 + N → NCC1CN(C(F)(F)F)CCO1 + C: ΔH 6.3 kcal/mol
  broken: C-C in CCC1CN(C(F)(F)F)CCO1 91.0, N-H in N 107.2
  formed: C-N in NCC1CN(C(F)(F)F)CCO1 87.2, C-H in C 104.7